**Conformers of C[Si](C)(C)[C@@H]1NCC[C@@H]2NCN[C@H](S(C)(=O)=O)[C@]2(O)N1 (computed, gas phase, atoms numbered as in the SMILES, hydrogens last, ±0.4 kJ/mol)**

conformer  shape                                                                                                                                                                                 energy above the lowest (kJ/mol)
1          C1-Si2-C5-N6 69°; N12-C13-S14-C15 -53°; C13-C18-O19-H45 -51°; C8 on C9 equatorial; S14 on C13 equatorial; O19 on C18 equatorial; N20 on C18 axial; hydrogen bond O19-H···O17 1.98 Å   0.0
2          C1-Si2-C5-N6 -64°; N12-C13-S14-C15 -54°; C13-C18-O19-H45 -46°; C8 on C9 equatorial; S14 on C13 equatorial; O19 on C18 equatorial; N20 on C18 axial; hydrogen bond O19-H···O17 1.94 Å  20.8
3          C1-Si2-C5-N6 -50°; N12-C13-S14-C15 75°; C13-C18-O19-H45 -57°; C8 on C9 equatorial; S14 on C13 equatorial; O19 on C18 equatorial; N20 on C18 axial; hydrogen bond O19-H···O16 1.95 Å   21.4
4          C1-Si2-C5-N6 -177°; N12-C13-S14-C15 66°; C13-C18-O19-H45 -56°; hydrogen bond O19-H···O16 2.11 Å; hydrogen bond N20-H···O17 2.25 Å                                                     27.8